## Fish of single atoms of Ca, Ca15, computed

Start (Å):
Ca 6.88 -0.02 0.03
Ca 4.72 1.15 -0.15
Ca 2.57 2.13 0.00
Ca 0.34 3.33 0.04
Ca -1.70 2.11 0.09
Ca -3.45 0.49 -0.05
Ca -5.31 -1.12 0.07
Ca -7.07 -2.36 -0.05
Ca -6.81 -0.04 -0.11
Ca -6.96 2.44 -0.05
Ca -5.26 1.09 0.03
Ca -1.45 -2.11 0.06
Ca 0.47 -3.24 0.01
Ca 2.62 -2.17 0.08
Ca 4.79 -1.20 0.02

Relaxed: Ca15
Energy released: 1201 kcal/mol, ±2%

Relaxed positions (Å):
Ca (5.54, 1.91, -0.06); Ca (2.42, 1.66, -2.04); Ca (2.42, 0.32, 1.32); Ca (2.55, 4.07, 0.84); Ca (-0.70, 2.06, 0.16); Ca (-3.27, -0.56, -0.86); Ca (-4.95, -2.25, 2.02); Ca (-5.94, -3.12, -1.49); Ca (-6.81, 0.33, -0.07); Ca (-4.24, 2.99, -1.29); Ca (-3.94, 1.45, 2.17); Ca (-1.16, -1.25, 2.13); Ca (-2.42, -4.07, -0.18); Ca (0.49, -1.60, -1.26); Ca (4.38, -1.47, -1.37)

Heated to 2200 K, 1.5 ps at each temperature: Ca14 and Ca


## Snake of single atoms of H, H12

Start (Å):
H (-0.03, -0.04, 0.02); H (0.82, 1.32, -0.06); H (1.95, 1.98, 0.06); H (3.04, 1.03, -0.01); H (3.82, -0.16, 0.08); H (4.69, -1.43, -0.05); H (5.81, -1.85, 0.03); H (6.92, -0.90, 0.02); H (7.57, 0.40, -0.02); H (8.51, 1.49, 0.07); H (9.68, 1.85, 0.01); H (10.71, 0.63, -0.06)

Relaxed: 5 H2 and 2 H
Energy released: 10.7 eV, ±2%


## Tree of single atoms of C and O, C6O6

Start (Å):
O (0.02, 0.05, -0.11); C (0.10, 1.42, -0.02); O (0.06, 2.90, -0.02); C (-0.05, 4.14, 0.07); O (-0.06, 5.58, -0.05); C (-0.07, 6.90, -0.10); O (-2.94, 2.96, 0.03); C (-1.47, 2.50, -0.02); O (1.46, 2.49, 0.08); C (2.92, 3.00, -0.13); O (-2.05, 5.43, -0.03); C (1.96, 5.48, -0.04)

Relaxed: C2O, 4 CO and O
Energy released: 33.3 eV, ±2%